## Conformers, computed (gas phase, atoms numbered as in the SMILES, hydrogens last, ±0.1 kcal/mol)

### ONCS[C@H]1CSC[C@@H]1C#Cc1ncn[nH]1

conformer	shape	ΔE (kcal/mol)
1	H17-O1-N2-C3 -76°; O1-N2-C3-S4 70°; N2-C3-S4-C5 63°; C3-S4-C5-C6 118°; hydrogen bond N16-H···O1 2.04 Å	0.00
2	H17-O1-N2-C3 123°; O1-N2-C3-S4 65°; N2-C3-S4-C5 -84°; C3-S4-C5-C6 147°	1.51
3	H17-O1-N2-C3 -129°; O1-N2-C3-S4 -67°; N2-C3-S4-C5 75°; C3-S4-C5-C6 56°	2.43
4	H17-O1-N2-C3 125°; O1-N2-C3-S4 167°; N2-C3-S4-C5 65°; C3-S4-C5-C6 -86°	3.00
5	H17-O1-N2-C3 123°; O1-N2-C3-S4 168°; N2-C3-S4-C5 80°; C3-S4-C5-C6 166°	3.06

### ONCSc1cc(B(O)O)cc(B(O)O)n1

conformer	shape	ΔE (kcal/mol)
1	H17-O1-N2-C3 -115°; O1-N2-C3-S4 77°; N2-C3-S4-C5 78°; C3-S4-C5-C6 -175°; C6-C7-B8-O9 8°; hydrogen bond O15-H···N16 2.23 Å	0.00
2	H17-O1-N2-C3 124°; O1-N2-C3-S4 60°; N2-C3-S4-C5 73°; C3-S4-C5-C6 176°; C6-C7-B8-O9 148°	0.27
3	H17-O1-N2-C3 124°; O1-N2-C3-S4 61°; N2-C3-S4-C5 73°; C3-S4-C5-C6 176°; C6-C7-B8-O9 3°; hydrogen bond O15-H···N16 2.25 Å	0.75
4	H17-O1-N2-C3 114°; O1-N2-C3-S4 -86°; N2-C3-S4-C5 100°; C3-S4-C5-C6 169°; C6-C7-B8-O9 -180°; hydrogen bond O15-H···N16 2.22 Å	5.52
5	H17-O1-N2-C3 126°; O1-N2-C3-S4 72°; N2-C3-S4-C5 -85°; C3-S4-C5-C6 -99°; C6-C7-B8-O9 178°; hydrogen bond O15-H···N16 2.19 Å	5.74

### ONCSc1ccc2c(c1)C[C@](NO)(C(F)(F)F)N2

conformer	shape	ΔE (kcal/mol)
1	H20-O1-N2-C3 123°; O1-N2-C3-S4 61°; N2-C3-S4-C5 -92°; C3-S4-C5-C6 -88°; C11-C12-N13-O14 155°	0.00
2	H20-O1-N2-C3 126°; O1-N2-C3-S4 56°; N2-C3-S4-C5 58°; C3-S4-C5-C6 -88°; C11-C12-N13-O14 166°	1.01
3	H20-O1-N2-C3 109°; O1-N2-C3-S4 -96°; N2-C3-S4-C5 58°; C3-S4-C5-C6 -96°; C11-C12-N13-O14 155°	1.70
4	H20-O1-N2-C3 -123°; O1-N2-C3-S4 -165°; N2-C3-S4-C5 -83°; C3-S4-C5-C6 49°; C11-C12-N13-O14 -39°	2.13
5	H20-O1-N2-C3 123°; O1-N2-C3-S4 165°; N2-C3-S4-C5 83°; C3-S4-C5-C6 130°; C11-C12-N13-O14 166°	2.25